**Computed electron affinities of radicals (gas phase, 298.15 K, ±0.5 kcal/mol)**

radical: anion, electron affinity (kcal/mol)
- CC1CCC[C]1S(C)(=O)=O: CC1CCC[C-]1S(C)(=O)=O, 40.8
- [CH2]S(=O)(=O)C1CCCC1C: [CH2-]S(=O)(=O)C1CCCC1C, 52.3